Reaction enthalpies from bond strengths, calculated (isolated molecules, 298.15 K, bond dissociation enthalpies in kJ/mol, from a machine-learned potential, ±2 kJ/mol)

C=Cc1ccc(C2CC2)c(C)c1 + chlorine (ClCl) → C=Cc1ccc(C2CC2Cl)c(C)c1 + hydrogen chloride (Cl): ΔH -121 kJ/mol
  broken: C-H in C=Cc1ccc(C2CC2)c(C)c1 455, Cl-Cl in chlorine (ClCl) 242
  formed: C-Cl in C=Cc1ccc(C2CC2Cl)c(C)c1 387, H-Cl in hydrogen chloride (Cl) 431